Reaction enthalpies from bond strengths, computed (gas phase, 298.15 K, bond dissociation enthalpies in kcal/mol, ±0.5 kcal/mol):

[N-]=[N+]=NC(=O)CCl + CCl -> CC(Cl)C(=O)N=[N+]=[N-] + Cl; broken C-H in [N-]=[N+]=NC(=O)CCl 89.9, C-Cl in CCl 83.6; formed C-C in CC(Cl)C(=O)N=[N+]=[N-] 81.9, H-Cl in Cl 103.0; ΔH 173.5 - 184.9 = -11.4 kcal/mol

CN(C)COCO + N -> CN(C)CN + OCO; broken C-O in CN(C)COCO 81.6, N-H in N 107.2; formed C-N in CN(C)CN 80.3, O-H in OCO 105.0; ΔH 188.8 - 185.3 = 3.5 kcal/mol

CC(=O)CCCCC#N + ClCl -> Cl + CC(=O)CCC(Cl)CC#N; broken H-C in CC(=O)CCCCC#N 99.5, Cl-Cl in ClCl 57.8; formed H-Cl in Cl 103.0, C-Cl in CC(=O)CCC(Cl)CC#N 83.8; ΔH 157.3 - 186.8 = -29.5 kcal/mol